## Calculated bond lengths and angles (isolated molecules, atoms numbered as in the SMILES, hydrogens last)

### C[C@H](c1[nH]ccc1F)N1CS[C@H]2CCCC[C@@]23SCS[C@H]13

bond,length (Å)
C1-C2,1.523
C2-C3,1.503
C3:N4,1.378
N4:C5,1.362
C5:C6,1.375
C6:C7,1.410
C7-F8,1.341
C2-N9,1.482
N9-C10,1.487
C10-S11,1.821
S11-C12,1.804
C12-C13,1.518
C13-C14,1.533
C14-C15,1.531
C15-C16,1.534
C16-C17,1.532
C17-S18,1.827
S18-C19,1.827
C19-S20,1.833
S20-C21,1.819
C7:C3,1.377
C21-N9,1.450
C17-C12,1.536
C21-C17,1.541
C1-H22,1.088
C1-H23,1.088
C1-H24,1.087
C2-H25,1.093
N4-H26,1.008
C5-H27,1.075
C6-H28,1.075
C10-H29,1.095
C10-H30,1.088
C12-H31,1.094
C13-H32,1.090
C13-H33,1.092
C14-H34,1.094
C14-H35,1.091
C15-H36,1.091
C15-H37,1.091
C16-H38,1.094
C16-H39,1.090
C19-H40,1.087
C19-H41,1.086
C21-H42,1.094

angle,value (degrees)
C1-C2-C3,112.0
C1-C2-N9,109.3
C3-C2-N9,114.6
C2-C3-N4,122.2
C2-C3-C7,132.9
N4-C3-C7,104.8
C3-N4-C5,110.9
N4-C5-C6,108.4
C5-C6-C7,105.5
C6-C7-F8,124.3
C6-C7-C3,110.4
F8-C7-C3,125.3
C2-N9-C10,111.0
C2-N9-C21,116.0

### O=Cn1cnc(/N=N/c2cocn2)c1C(=O)O

bond,length (Å)
O1=C2,1.198
C2-N3,1.421
N3:C4,1.377
C4:N5,1.303
N5:C6,1.374
C6-N7,1.390
N7=N8,1.256
N8-C9,1.389
C9:C10,1.357
C10:O11,1.356
O11:C12,1.359
C12:N13,1.285
C6:C14,1.377
C14-C15,1.480
C15=O16,1.206
C15-O17,1.327
C14:N3,1.384
N13:C9,1.390
C2-H18,1.090
C4-H19,1.076
C10-H20,1.073
C12-H21,1.075
O17-H22,0.982

angle,value (degrees)
O1-C2-N3,120.6
C2-N3-C4,123.9
C2-N3-C14,129.8
C4-N3-C14,106.3
N3-C4-N5,113.0
C4-N5-C6,104.3
N5-C6-N7,127.8
N5-C6-C14,112.0
N7-C6-C14,120.2
C6-N7-N8,115.8
N7-N8-C9,113.0
N8-C9-C10,123.9
N8-C9-N13,126.6
C10-C9-N13,109.5